# Tautomers, computed (isolated molecules, 298.15 K, ±3 kJ/mol)

tautomer A: tautomer B, ΔH (A to B) (kJ/mol), ΔG (A to B) (kJ/mol)
OC(=Nc1nnns1)NC1CCCC1: O=C(Nc1nnns1)NC1CCCC1, -22, -25
OC(=NC1CCCC1)N=c1[nH]nns1: O=C(Nc1nnns1)NC1CCCC1, -80, -84
O=C(N=c1[nH]nns1)NC1CCCC1: O=C(Nc1nnns1)NC1CCCC1, -19, -21